# Computed enthalpies of homolysis of OCCn1cccc1 (isolated molecules, 298.15 K, machine-learned potential, ±1.9 kJ/mol)

bond	radicals formed	enthalpy of homolysis (kJ/mol)
C-C	[CH2]O + [CH2]n1cccc1	340.3
C-N	[CH2]CO + C1=C[N]C=C1	342.8
C-H	OC[CH]n1cccc1 + [H]	396.4
C-H	O[CH]Cn1cccc1 + [H]	399.8
C-O	[OH] + [CH2]Cn1cccc1	402.9
O-H	[O]CCn1cccc1 + [H]	447.0
C-H	OCCn1c[c]cc1 + [H]	498.9
C-H	OCCn1[c]ccc1 + [H]	500.8